Computed electron affinities of radicals (gas phase, 298.15 K, machine-learned potential, ±2 kJ/mol)

radical	anion	electron affinity (kJ/mol)
[NH]N1CCC(C2CC2)CC1=O	[NH-]N1CCC(C2CC2)CC1=O	82
NN1CCC(C2CC2)[CH]C1=O	NN1CCC(C2CC2)[CH-]C1=O	158